Computed enthalpies of homolysis (gas phase, 298.15 K, machine-learned potential, ±3 kJ/mol)

C=CC(OC=COC)c1ccc(Cl)cc1

bond	radicals formed	enthalpy of homolysis (kJ/mol)
C-O	C=C[CH]c1ccc(Cl)cc1 + COC=C[O]	141
C-O	C=CC(OC=C[O])c1ccc(Cl)cc1 + [CH3] (methyl radical)	221
C-H	C=C[C](OC=COC)c1ccc(Cl)cc1 + [H] (hydrogen atom)	332
C-C	[CH]=C (vinyl radical) + COC=CO[CH]c1ccc(Cl)cc1	359
C-C	C=C[CH]OC=COC + Clc1cc[c]cc1	362
C-O	[CH]=COC(C=C)c1ccc(Cl)cc1 + C[O] (methoxy radical)	406
C-Cl	C=CC(OC=COC)c1cc[c]cc1 + [Cl] (chlorine atom)	407
C-O	C=CC([O])c1ccc(Cl)cc1 + [CH]=COC	407
C-H	[CH2]OC=COC(C=C)c1ccc(Cl)cc1 + [H] (hydrogen atom)	412
C-H	C=CC(O[C]=COC)c1ccc(Cl)cc1 + [H] (hydrogen atom)	451
C-H	C=CC(OC=[C]OC)c1ccc(Cl)cc1 + [H] (hydrogen atom)	451
C-H	C=[C]C(OC=COC)c1ccc(Cl)cc1 + [H] (hydrogen atom)	462
C-H	[CH]=CC(OC=COC)c1ccc(Cl)cc1 + [H] (hydrogen atom)	466
C-H	C=CC(OC=COC)c1[c]cc(Cl)cc1 + [H] (hydrogen atom)	473
C-H	C=CC(OC=COC)c1c[c]c(Cl)cc1 + [H] (hydrogen atom)	478

C=CC(OC=COc1ccccc1)[Si](C)(C)C

bond	radicals formed	enthalpy of homolysis (kJ/mol)
C-O	C=C[CH][Si](C)(C)C + [O]C=COc1ccccc1	168
C-O	C=CC(OC=C[O])[Si](C)(C)C + [c]1ccccc1 (phenyl radical)	296
C-Si	C=C[CH]OC=COc1ccccc1 + C[Si](C)C	306
C-O	[CH]=COC(C=C)[Si](C)(C)C + [O]c1ccccc1 (phenoxy radical)	327
C-H	C=C[C](OC=COc1ccccc1)[Si](C)(C)C + [H] (hydrogen atom)	342
C-O	C=CC([O])[Si](C)(C)C + [CH]=COc1ccccc1	371
C-Si	C=CC(OC=COc1ccccc1)[Si](C)C + [CH3] (methyl radical)	393
C-C	[CH]=C (vinyl radical) + C[Si](C)(C)[CH]OC=COc1ccccc1	395
C-H	[CH2][Si](C)(C)C(C=C)OC=COc1ccccc1 + [H] (hydrogen atom)	426
C-H	C=[C]C(OC=COc1ccccc1)[Si](C)(C)C + [H] (hydrogen atom)	452
C-H	C=CC(OC=[C]Oc1ccccc1)[Si](C)(C)C + [H] (hydrogen atom)	457
C-H	C=CC(O[C]=COc1ccccc1)[Si](C)(C)C + [H] (hydrogen atom)	457
C-H	C=CC(OC=COc1c[c]ccc1)[Si](C)(C)C + [H] (hydrogen atom)	470
C-H	[CH]=CC(OC=COc1ccccc1)[Si](C)(C)C + [H] (hydrogen atom)	471
C-H	C=CC(OC=COc1cc[c]cc1)[Si](C)(C)C + [H] (hydrogen atom)	475
C-H	C=CC(OC=COc1[c]cccc1)[Si](C)(C)C + [H] (hydrogen atom)	475